# Conformers, computed (isolated molecules, atoms numbered as in the SMILES, hydrogens last, from a machine-learned potential, ±0.4 kJ/mol)

## CN(C)[C@@H]1CCOC[C@@H]1N

conformer: shape, energy above the lowest (kJ/mol)
- 1: C1-N2-C4-C5 -177°; C8-C9-N10-H25 -157°; N2 on C4 equatorial; N10 on C9 axial, 0.00
- 2: C1-N2-C4-C5 53°; C8-C9-N10-H25 70°; N2 on C4 equatorial; N10 on C9 axial, 14.03
- 3: C1-N2-C4-C5 -95°; C8-C9-N10-H25 165°; N2 on C4 equatorial; N10 on C9 axial, 18.07
- 4: C1-N2-C4-C5 -174°; C8-C9-N10-H25 153°; N2 on C4 equatorial; N10 on C9 axial, 21.12

## CN(C)[C@@H]1CCOC[C@H]1N

- 1: C1-N2-C4-C5 -74°; C8-C9-N10-H25 169°; N2 on C4 equatorial; N10 on C9 equatorial, 0.00
- 2: C1-N2-C4-C5 -57°; C8-C9-N10-H25 35°; N2 on C4 axial; N10 on C9 axial, 8.67
- 3: C1-N2-C4-C5 -43°; C8-C9-N10-H25 -42°; N2 on C4 axial; N10 on C9 axial, 15.65
- 4: C1-N2-C4-C5 157°; C8-C9-N10-H25 59°; N2 on C4 equatorial; N10 on C9 equatorial, 19.38
- 5: C1-N2-C4-C5 60°; C8-C9-N10-H25 173°, 25.15

## CN(C)[C@@H]1CCOC[C@H]1NN

- 1: C1-N2-C4-C5 52°; C8-C9-N10-N11 -77°; C9-N10-N11-H27 153°; N2 on C4 equatorial; N10 on C9 equatorial, 0.00
- 2: C1-N2-C4-C5 54°; C8-C9-N10-N11 75°; C9-N10-N11-H27 -154°; N2 on C4 equatorial; N10 on C9 equatorial, 1.85
- 3: C1-N2-C4-C5 51°; C8-C9-N10-N11 -156°; C9-N10-N11-H27 40°; N2 on C4 equatorial; N10 on C9 equatorial, 9.80
- 4: C1-N2-C4-C5 -149°; C8-C9-N10-N11 71°; C9-N10-N11-H27 -147°; N2 on C4 equatorial; N10 on C9 equatorial, 14.69
- 5: C1-N2-C4-C5 68°; C8-C9-N10-N11 73°; C9-N10-N11-H27 -36°; N2 on C4 equatorial; N10 on C9 equatorial, 15.94

## CN(C)[C@@H]1CCS[C@@H](N)[C@@H]1O

- 1: C1-N2-C4-C5 -55°; S7-C8-N9-H24 -73°; C8-C10-O11-H27 37°; N2 on C4 axial; N9 on C8 equatorial; O11 on C10 equatorial; hydrogen bond O11-H···N9 2.15 Å, 0.00
- 2: C1-N2-C4-C5 50°; S7-C8-N9-H24 -60°; C8-C10-O11-H27 -43°; N2 on C4 equatorial; N9 on C8 axial; O11 on C10 axial, 3.82
- 3: C1-N2-C4-C5 43°; S7-C8-N9-H24 168°; C8-C10-O11-H27 -101°; hydrogen bond O11-H···N2 1.98 Å, 10.70
- 4: C1-N2-C4-C5 43°; S7-C8-N9-H24 62°; C8-C10-O11-H27 -101°; N2 on C4 axial; N9 on C8 equatorial; O11 on C10 equatorial; hydrogen bond O11-H···N2 2.01 Å, 12.56
- 5: C1-N2-C4-C5 -163°; S7-C8-N9-H24 60°; C8-C10-O11-H27 -42°; N2 on C4 equatorial; N9 on C8 axial; O11 on C10 axial, 16.34

## CN(C)[C@@H]1CCS[C@H](N)[C@H]1O

- 1: C1-N2-C4-C5 52°; S7-C8-N9-H24 72°; C8-C10-O11-H27 153°; N2 on C4 equatorial; N9 on C8 equatorial; O11 on C10 equatorial; hydrogen bond O11-H···N2 2.08 Å, 0.00
- 2: C1-N2-C4-C5 50°; S7-C8-N9-H24 -65°; C8-C10-O11-H27 152°; N2 on C4 equatorial; N9 on C8 equatorial; O11 on C10 equatorial; hydrogen bond O11-H···N2 2.06 Å, 1.08
- 3: C1-N2-C4-C5 57°; S7-C8-N9-H24 -50°; C8-C10-O11-H27 -40°; N2 on C4 equatorial; N9 on C8 equatorial; O11 on C10 equatorial; hydrogen bond O11-H···N9 2.17 Å, 11.56
- 4: C1-N2-C4-C5 -84°; S7-C8-N9-H24 68°; C8-C10-O11-H27 -40°; N2 on C4 equatorial; N9 on C8 equatorial; O11 on C10 equatorial; hydrogen bond O11-H···N9 2.11 Å, 16.92
- 5: C1-N2-C4-C5 56°; S7-C8-N9-H24 59°; C8-C10-O11-H27 142°; hydrogen bond O11-H···N2 2.01 Å, 20.13

## CN(C)[C@@H]1CCSC1

- 1: C1-N2-C4-C5 -61°, 0.00
- 2: C1-N2-C4-C5 -171°, 4.74
- 3: C1-N2-C4-C5 158°, 5.25
- 4: C1-N2-C4-C5 49°, 5.44
- 5: C1-N2-C4-C5 -70°, 8.70